Bond dissociation enthalpies, computed (isolated molecules, 298.15 K, ±3 kJ/mol)

O=CC(NC(=O)c1ccccc1)C(F)(F)F:

| bond | radicals formed | bond dissociation enthalpy (kJ/mol) |
| --- | --- | --- |
| C-F | O=CC(NC(=O)c1ccccc1)[C](F)F + fluorine atom, [F] | 530 |
| C-H | O=CC(NC(=O)c1c[c]ccc1)C(F)(F)F + hydrogen atom, [H] | 473 |
| C-H | O=CC(NC(=O)c1cc[c]cc1)C(F)(F)F + hydrogen atom, [H] | 473 |
| C-H | O=CC(NC(=O)c1[c]cccc1)C(F)(F)F + hydrogen atom, [H] | 466 |
| N-H | O=CC([N]C(=O)c1ccccc1)C(F)(F)F + hydrogen atom, [H] | 454 |
| C-C | O=[C]NC(C=O)C(F)(F)F + phenyl radical, [c]1ccccc1 | 433 |
| C-N | [NH]C(C=O)C(F)(F)F + O=[C]c1ccccc1 | 409 |
| C-H | O=[C]C(NC(=O)c1ccccc1)C(F)(F)F + hydrogen atom, [H] | 385 |
| C-N | O=C[CH]C(F)(F)F + [NH]C(=O)c1ccccc1 | 376 |
| C-H | O=C[C](NC(=O)c1ccccc1)C(F)(F)F + hydrogen atom, [H] | 360 |
| C-C | formyl radical, [CH]=O + O=C(N[CH]C(F)(F)F)c1ccccc1 | 314 |
| C-C | O=C[CH]NC(=O)c1ccccc1 + F[C](F)F | 314 |

CN(C)C(N)C(=O)NCCc1ccccc1:

| bond | radicals formed | bond dissociation enthalpy (kJ/mol) |
| --- | --- | --- |
| C-H | CN(C)C(N)C(=O)NCCc1cc[c]cc1 + hydrogen atom, [H] | 472 |
| C-H | CN(C)C(N)C(=O)NCCc1c[c]ccc1 + hydrogen atom, [H] | 471 |
| C-H | CN(C)C(N)C(=O)NCCc1[c]cccc1 + hydrogen atom, [H] | 470 |
| N-H | CN(C)C(N)C(=O)[N]CCc1ccccc1 + hydrogen atom, [H] | 461 |
| C-C | [CH2]CNC(=O)C(N)N(C)C + phenyl radical, [c]1ccccc1 | 438 |
| C-N | CN(C)C(N)[C]=O + [NH]CCc1ccccc1 | 426 |
| C-N | CN(C)C(N)C([NH])=O + [CH2]Cc1ccccc1 | 423 |
| N-H | CN(C)C([NH])C(=O)NCCc1ccccc1 + hydrogen atom, [H] | 420 |
| C-H | [CH2]N(C)C(N)C(=O)NCCc1ccccc1 + hydrogen atom, [H] | 391 |
| C-H | CN(C)C(N)C(=O)N[CH]Cc1ccccc1 + hydrogen atom, [H] | 390 |
| C-H | CN(C)C(N)C(=O)NC[CH]c1ccccc1 + hydrogen atom, [H] | 371 |
| C-C | CN(C)[CH]N + O=[C]NCCc1ccccc1 | 351 |
| C-H | CN(C)[C](N)C(=O)NCCc1ccccc1 + hydrogen atom, [H] | 349 |
| C-N | methyl radical, [CH3] + C[N]C(N)C(=O)NCCc1ccccc1 | 336 |
| C-N | CN(C)[CH]C(=O)NCCc1ccccc1 + amino radical, [NH2] | 332 |
| C-C | [CH2]NC(=O)C(N)N(C)C + benzyl radical, [CH2]c1ccccc1 | 302 |
| C-N | C[N]C + N[CH]C(=O)NCCc1ccccc1 | 280 |